Conformers (computed, isolated molecules, atoms numbered as in the SMILES, hydrogens last, ±0.1 kcal/mol)

C[C@@H](c1cc2ccccc2cn1)[C@H]1CC[C@H]2CCC[C@H]2CC1

conformer: shape | energy above the lowest (kcal/mol)
- 1: C1-C2-C3-C4 -117°; C1-C2-C13-C14 59° | 0.00
- 2: C1-C2-C3-C4 -111°; C1-C2-C13-C14 53° | 0.59
- 3: C1-C2-C3-C4 -140°; C1-C2-C13-C14 159° | 0.60
- 4: C1-C2-C3-C4 64°; C1-C2-C13-C14 52° | 0.79

C[C@@H](c1cc2cccnc2cn1)[C@@H]1N[C@@H]1C(C)(C)c1nn[nH]n1

- 1: C1-C2-C3-C4 99°; C1-C2-C13-N14 -165°; N14-C15-C16-C17 83°; C15-C16-C19-N20 55°; hydrogen bond N14-H···N20 2.12 Å | 0.00
- 2: C1-C2-C3-C4 -129°; C1-C2-C13-N14 168°; N14-C15-C16-C17 73°; C15-C16-C19-N20 64°; hydrogen bond N14-H···N20 2.28 Å | 0.11
- 3: C1-C2-C3-C4 -121°; C1-C2-C13-N14 172°; N14-C15-C16-C17 79°; C15-C16-C19-N20 -116°; hydrogen bond N14-H···N23 2.28 Å | 1.59
- 4: C1-C2-C3-C4 85°; C1-C2-C13-N14 160°; N14-C15-C16-C17 67°; C15-C16-C19-N20 -99° | 2.05